Heats of reaction (computed, isolated molecules, 298.15 K, ±2 kJ/mol)

| reaction | type | reaction enthalpy (kJ/mol) |
| --- | --- | --- |
| N#CC1OC1[SiH3] + chlorine (ClCl) -> N#CC1(Cl)OC1[SiH3] + hydrogen chloride (Cl) | chlorination of a saturated carbon | -108.3 |
| N#CC1OC1[SiH3] + water (O) -> NC(=O)C1OC1[SiH3] | addition of water to the C≡N bond | -99.2 |
| N#CC1OC1[SiH3] + methane (C) -> hydrogen cyanide (C#N) + CC1OC1[SiH3] | exchange of groups with methane | 10.1 |
| N#CC1OC1[SiH3] + water (O) -> N#CC(O)C(O)[SiH3] | opening of the epoxide with water | -90.5 |